**Calculated tautomeric equilibria (gas phase, 298.15 K, ±1.4 to 4 kJ/mol)**

{"tautomer_a": "NC(=O)C1=CCC1", "tautomer_b": "N=C(O)C1=CCC1", "delta_h_a_to_b_kj_per_mol": 41, "delta_g_a_to_b_kj_per_mol": 47, "b_at_equilibrium": "<1"}
{"tautomer_a": "CC1CC(C=NO)N1", "tautomer_b": "CC1CC(CN=O)N1", "delta_h_a_to_b_kj_per_mol": 66, "delta_g_a_to_b_kj_per_mol": 64, "b_at_equilibrium": "<1"}
{"tautomer_a": "CC(=O)Oc1cc(C(=O)O)[nH]n1", "tautomer_b": "C=C(O)OC1=CC(C(=O)O)N=N1", "delta_h_a_to_b_kj_per_mol": 241, "delta_g_a_to_b_kj_per_mol": 241, "b_at_equilibrium": "<1"}
{"tautomer_a": "CC(=O)Oc1cc(C(=O)O)[nH]n1", "tautomer_b": "C=C(O)OC1=CC(=C(O)O)N=N1", "delta_h_a_to_b_kj_per_mol": 229, "delta_g_a_to_b_kj_per_mol": 234, "b_at_equilibrium": "<1"}
{"tautomer_a": "CC(=O)Oc1cc(C(=O)O)[nH]n1", "tautomer_b": "CC(=O)OC1=CC(=C(O)O)N=N1", "delta_h_a_to_b_kj_per_mol": 128, "delta_g_a_to_b_kj_per_mol": 129, "b_at_equilibrium": "<1"}
{"tautomer_a": "CC(=O)Oc1cc(C(=O)O)[nH]n1", "tautomer_b": "C=C(O)Oc1cc(C(=O)O)[nH]n1", "delta_h_a_to_b_kj_per_mol": 100, "delta_g_a_to_b_kj_per_mol": 104, "b_at_equilibrium": "<1"}
{"tautomer_a": "CC(=O)NCC(=O)CP(C)(C)=O", "tautomer_b": "C=C(O)NCC(O)=CP(C)(C)=O", "delta_h_a_to_b_kj_per_mol": 129, "delta_g_a_to_b_kj_per_mol": 132, "b_at_equilibrium": "<1"}
{"tautomer_a": "CC(=O)NCC(=O)CP(C)(C)=O", "tautomer_b": "CC(=O)NC=C(O)CP(C)(C)=O", "delta_h_a_to_b_kj_per_mol": 29, "delta_g_a_to_b_kj_per_mol": 29, "b_at_equilibrium": "<1"}
{"tautomer_a": "CC(=O)NCC(=O)CP(C)(C)=O", "tautomer_b": "C=C(O)NC=C(O)CP(C)(C)=O", "delta_h_a_to_b_kj_per_mol": 138, "delta_g_a_to_b_kj_per_mol": 139, "b_at_equilibrium": "<1"}
{"tautomer_a": "CC(=O)NCC(=O)CP(C)(C)=O", "tautomer_b": "C=C(O)NCC(=O)CP(C)(C)=O", "delta_h_a_to_b_kj_per_mol": 112, "delta_g_a_to_b_kj_per_mol": 115, "b_at_equilibrium": "<1"}
{"tautomer_a": "O=NC(CC(=O)O)CC1CC1", "tautomer_b": "O=C(O)CC(CC1CC1)=NO", "delta_h_a_to_b_kj_per_mol": -69, "delta_g_a_to_b_kj_per_mol": -65, "b_at_equilibrium": ">99"}
{"tautomer_a": "O=NC(CC(=O)O)CC1CC1", "tautomer_b": "ON=C(C=C(O)O)CC1CC1", "delta_h_a_to_b_kj_per_mol": -14, "delta_g_a_to_b_kj_per_mol": -11, "b_at_equilibrium": 99}
{"tautomer_a": "O=NC(CC(=O)O)CC1CC1", "tautomer_b": "O=NC(C=C(O)O)CC1CC1", "delta_h_a_to_b_kj_per_mol": 95, "delta_g_a_to_b_kj_per_mol": 98, "b_at_equilibrium": "<1"}
{"tautomer_a": "O=NC(CC(=O)O)CC1CC1", "tautomer_b": "O=C(O)C=C(CC1CC1)NO", "delta_h_a_to_b_kj_per_mol": -40, "delta_g_a_to_b_kj_per_mol": -38, "b_at_equilibrium": ">99"}
{"tautomer_a": "CNc1cccc(C(=O)c2nnn[nH]2)c1", "tautomer_b": "CNc1cccc(C(=O)c2nn[nH]n2)c1", "delta_h_a_to_b_kj_per_mol": 16, "delta_g_a_to_b_kj_per_mol": 16, "b_at_equilibrium": "<1"}
{"tautomer_a": "CNc1cccc(C(=O)c2nnn[nH]2)c1", "tautomer_b": "CNc1cccc(C(O)=C2N=NN=N2)c1", "delta_h_a_to_b_kj_per_mol": 78, "delta_g_a_to_b_kj_per_mol": 79, "b_at_equilibrium": "<1"}
{"tautomer_a": "CC1CCN(c2ccccc2)C(=O)C1", "tautomer_b": "CC1C=C(O)N(c2ccccc2)CC1", "delta_h_a_to_b_kj_per_mol": 86, "delta_g_a_to_b_kj_per_mol": 87, "b_at_equilibrium": "<1"}
{"tautomer_a": "C(=Nc1ccccc1SC12CCCCC1CSCC2)C1CCC1", "tautomer_b": "C(Nc1ccccc1SC12CCCCC1CSCC2)=C1CCC1", "delta_h_a_to_b_kj_per_mol": 7, "delta_g_a_to_b_kj_per_mol": 5, "b_at_equilibrium": 11}